**Enthalpies of homolysis of COC(=O)c1ccc(Cl)cc1N(C)C, computed (gas phase, 298.15 K, ±0.6 kcal/mol)**

| bond | radicals formed | enthalpy of homolysis (kcal/mol) |
| --- | --- | --- |
| C-H | COC(=O)c1c[c]c(Cl)cc1N(C)C + [H] | 115.7 |
| C-H | COC(=O)c1ccc(Cl)[c]c1N(C)C + [H] | 113.7 |
| C-H | COC(=O)c1[c]cc(Cl)cc1N(C)C + [H] | 112.7 |
| C-C | CO[C]=O + CN(C)c1[c]ccc(Cl)c1 | 102.1 |
| C-H | [CH2]OC(=O)c1ccc(Cl)cc1N(C)C + [H] | 99.0 |
| C-O | C[O] + CN(C)c1cc(Cl)ccc1[C]=O | 97.5 |
| C-Cl | COC(=O)c1cc[c]cc1N(C)C + [Cl] | 96.8 |
| C-N | COC(=O)c1[c]cc(Cl)cc1 + C[N]C | 91.3 |
| C-H | [CH2]N(C)c1cc(Cl)ccc1C(=O)OC + [H] | 90.3 |
| C-O | [CH3] + CN(C)c1cc(Cl)ccc1C([O])=O | 79.6 |
| C-N | C[N]c1cc(Cl)ccc1C(=O)OC + [CH3] | 71.2 |